**Calculated bond dissociation enthalpies of COP(OC)OCCO (gas phase, 298.15 K, some bonds left out, from a machine-learned potential, ±0.02 eV)**

bond  radicals formed                           bond dissociation enthalpy (eV)
O-P   C[O] (methoxy radical) + CO[P]OCCO        4.155
O-P   CO[P]OC + [O]CCO                          4.229
C-O   COP([O])OC + [CH2]CO                      2.686
C-C   [CH2]OP(OC)OC + [CH2]O                    3.823
C-O   [CH2]COP(OC)OC + [OH] (hydroxyl radical)  4.237
C-H   [CH2]OP(OC)OCCO + [H] (hydrogen atom)     4.254
C-H   COP(OC)O[CH]CO + [H] (hydrogen atom)      4.285
C-H   COP(OC)OC[CH]O + [H] (hydrogen atom)      4.068
O-H   COP(OC)OCC[O] + [H] (hydrogen atom)       4.702